# Acidities, computed (isolated molecules, 298.15 K, from a machine-learned potential, ±2 kJ/mol)

## CC(Br)=Cc1ccc(N)cc1

ion formed: atom | deprotonation enthalpy (kJ/mol)
CC(Br)=Cc1ccc([NH-])cc1: N | 1493.8

## CC(C)=CCO

CC(C)=CC[O-]: O | 1579.1